**Effects of one substituent (computed, gas phase, 298.15 K, ±0.02 eV)**

**Bond dissociation enthalpy**

substituent	molecule	product	bond dissociation enthalpy (eV)
cyclopropyl	C=CN1CCN(C2CC2)CC1	C=CN1C[CH]N(C2CC2)CC1 + [H]	4.071
vinyl	C=CN1CCN(C=C)CC1	C=CN1[CH]CN(C=C)CC1 + [H]	4.013
hydroxymethyl	C=CN1CCN(CO)CC1	C=CN1C[CH]N(CO)CC1 + [H]	3.913
amino	C=CN1CCN(N)CC1	C=CN1C[CH]N(N)CC1 + [H]	4.082
acetyl	C=CN1CCN(C(C)=O)CC1	C=CN1C[CH]N(C(C)=O)CC1 + [H]	4.088

substituent	molecule	product	bond dissociation enthalpy (eV)
mercapto	Sc1cnc(Br)cn1	Sc1cnc(Br)[c]n1 + [H]	4.737
chloro	Clc1cnc(Br)cn1	Clc1cnc(Br)[c]n1 + [H]	4.755
formyl	O=Cc1cnc(Br)cn1	O=Cc1cnc(Br)[c]n1 + [H]	4.744
ethynyl	C#Cc1cnc(Br)cn1	C#Cc1cnc(Br)[c]n1 + [H]	4.713
acetyl	CC(=O)c1cnc(Br)cn1	CC(=O)c1cnc(Br)[c]n1 + [H]	4.728

**Deprotonation enthalpy**

substituent	molecule	product	deprotonation enthalpy (eV)
H	CC(O)C(C)(C)C	CC([O-])C(C)(C)C	16.159
cyclobutyl	CC(C)(C)C(O)CC1CCC1	CC(C)(C)C([O-])CC1CCC1	16.020
fluoromethyl	CC(C)(C)C(O)CCF	CC(C)(C)C([O-])CCF	15.836
acetyl	CC(=O)CC(O)C(C)(C)C	CC(=O)CC([O-])C(C)(C)C	15.740
hydroxymethyl	CC(C)(C)C(O)CCO	CC(C)(C)C([O-])CCO	15.449